Heats of reaction (calculated, isolated molecules, 298.15 K, ±3 kJ/mol)

reaction	reaction enthalpy (kJ/mol)
Cc1cccnc1C=O + CO → COC(O)c1ncccc1C	-50.9
Cc1cccnc1CF + ClCl → Cc1cc(Cl)cnc1CF + Cl	-119.5
Cc1cccnc1F + ClCl → Cc1c(Cl)ccnc1F + Cl	-120.5
Cc1cccnc1S + O[N+](=O)[O-] → Cc1cc([N+](=O)[O-])cnc1S + O	-121.2
Cc1ncccc1Br + Cl → Cc1ncccc1Cl + Br	4.5
Cc1ncccc1CO + ClCl → Cc1ncc(Cl)cc1CO + Cl	-120.2